## Calculated bond strengths of COCOC(=O)C(C)N (gas phase, 298.15 K, some bonds left out, ±0.02 eV)

bond	radicals formed	bond dissociation enthalpy (eV)
C-O	methyl radical, [CH3] + CC(N)C(=O)OC[O]	3.594
C-O	methoxy radical, C[O] + [CH2]OC(=O)C(C)N	3.865
C-O	COC[O] + CC(N)[C]=O	4.169
C-C	COCO[C]=O + C[CH]N	3.702
C-C	COCOC(=O)[CH]N + methyl radical, [CH3]	3.111
C-N	C[CH]C(=O)OCOC + amino radical, [NH2]	3.467
C-H	[CH2]OCOC(=O)C(C)N + hydrogen atom, [H]	4.226
C-H	CO[CH]OC(=O)C(C)N + hydrogen atom, [H]	4.265
C-H	COCOC(=O)[C](C)N + hydrogen atom, [H]	3.447
C-H	[CH2]C(N)C(=O)OCOC + hydrogen atom, [H]	4.466
N-H	COCOC(=O)C(C)[NH] + hydrogen atom, [H]	4.421